## Calculated bond dissociation enthalpies (gas phase, 298.15 K, some bonds left out, machine-learned potential, ±2 kJ/mol)

### CNC(=O)CN=[N+]=[N-]

bond,radicals formed,bond dissociation enthalpy (kJ/mol)
C-N,[CH2]C(=O)NC + [N]=[N+]=[N-],287.0
C-C,CN[C]=O + [CH2]N=[N+]=[N-],331.4
C-H,CNC(=O)[CH]N=[N+]=[N-] + [H] (hydrogen atom),361.8
C-H,[CH2]NC(=O)CN=[N+]=[N-] + [H] (hydrogen atom),392.2
C-N,[CH3] (methyl radical) + [N-]=[N+]=NCC([NH])=O,407.0
C-N,C[NH] + [N-]=[N+]=NC[C]=O,412.2
N-H,C[N]C(=O)CN=[N+]=[N-] + [H] (hydrogen atom),462.3

### O=S(=O)(NC1CCNC1)c1nncs1

bond,radicals formed,bond dissociation enthalpy (kJ/mol)
N-S,O=[S](=O)c1nncs1 + [NH]C1CCNC1,333.6
C-S,O=[S](=O)NC1CCNC1 + [c]1nncs1,339.9
C-H,O=S(=O)(NC1[CH]NCC1)c1nncs1 + [H] (hydrogen atom),379.0
C-H,O=S(=O)(NC1C[CH]NC1)c1nncs1 + [H] (hydrogen atom),382.2
C-N,[NH]S(=O)(=O)c1nncs1 + [CH]1CCNC1,388.6
N-H,O=S(=O)(NC1CC[N]C1)c1nncs1 + [H] (hydrogen atom),390.0
C-H,O=S(=O)(N[C]1CCNC1)c1nncs1 + [H] (hydrogen atom),400.2
C-H,O=S(=O)(NC1[CH]CNC1)c1nncs1 + [H] (hydrogen atom),413.5
N-H,O=S(=O)([N]C1CCNC1)c1nncs1 + [H] (hydrogen atom),437.5
C-H,O=S(=O)(NC1CCNC1)c1nn[c]s1 + [H] (hydrogen atom),477.5

### CS(=O)C(=O)C=O

bond,radicals formed,bond dissociation enthalpy (kJ/mol)
C-S,C[S]=O + O=[C]C=O,161.1
C-S,[CH3] (methyl radical) + O=CC(=O)[S]=O,216.0
C-H,[CH2]S(=O)C(=O)C=O + [H] (hydrogen atom),416.1

### NC(CS)CC(F)(F)F

bond,radicals formed,bond dissociation enthalpy (kJ/mol)
C-S,[CH2]C(N)CC(F)(F)F + [SH] (sulfanyl radical),318.9
C-C,N[CH]CC(F)(F)F + [CH2]S,320.6
C-C,N[CH]CS + [CH2]C(F)(F)F,352.9
C-N,[NH2] (amino radical) + FC(F)(F)C[CH]CS,359.4
S-H,NC(C[S])CC(F)(F)F + [H] (hydrogen atom),365.1
C-H,N[C](CS)CC(F)(F)F + [H] (hydrogen atom),374.2
C-H,NC([CH]S)CC(F)(F)F + [H] (hydrogen atom),391.2
C-C,[CH2]C(N)CS + F[C](F)F,422.9
N-H,[NH]C(CS)CC(F)(F)F + [H] (hydrogen atom),427.0
C-H,NC([CH]C(F)(F)F)CS + [H] (hydrogen atom),429.7
C-F,NC(CS)C[C](F)F + [F] (fluorine atom),533.1

### O=C(O)C1CCC([N+](=O)[O-])CC1

bond,radicals formed,bond dissociation enthalpy (kJ/mol)
C-N,O=C(O)C1CC[CH]CC1 + O=[N+][O-],262.1
C-C,O=[C]O + O=[N+]([O-])C1CC[CH]CC1,383.3
C-H,O=C(O)[C]1CCC([N+](=O)[O-])CC1 + [H] (hydrogen atom),383.4
C-H,O=C(O)C1CC[C]([N+](=O)[O-])CC1 + [H] (hydrogen atom),395.5
C-H,O=C(O)C1[CH]CC([N+](=O)[O-])CC1 + [H] (hydrogen atom),417.9
C-H,O=C(O)C1C[CH]C([N+](=O)[O-])CC1 + [H] (hydrogen atom),419.5
C-O,O=[C]C1CCC([N+](=O)[O-])CC1 + [OH] (hydroxyl radical),458.4
O-H,[O]C(=O)C1CCC([N+](=O)[O-])CC1 + [H] (hydrogen atom),460.2

### C#CCC=NCC

bond,radicals formed,bond dissociation enthalpy (kJ/mol)
C-N,C#CCC=[N] + [CH2]C (ethyl radical),317.8
C-C,C#C[CH2] + [CH]=NCC,326.4
C-C,C#CCC=N[CH2] + [CH3] (methyl radical),330.3
C-H,C#C[CH]C=NCC + [H] (hydrogen atom),338.1
C-H,C#CCC=N[CH]C + [H] (hydrogen atom),359.6
C-H,C#CC[C]=NCC + [H] (hydrogen atom),411.3
C-H,C#CCC=NC[CH2] + [H] (hydrogen atom),427.8
C-C,[C]#C + [CH2]C=NCC,473.2
C-H,[C]#CCC=NCC + [H] (hydrogen atom),558.1

### CC(C)(O)CCc1ccccc1

bond,radicals formed,bond dissociation enthalpy (kJ/mol)
C-C,[CH2]C(C)(C)O + [CH2]c1ccccc1 (benzyl radical),324.8
C-C,[CH3] (methyl radical) + C[C](O)CCc1ccccc1,355.7
C-C,C[C](C)O + [CH2]Cc1ccccc1,358.2
C-H,CC(C)(O)C[CH]c1ccccc1 + [H] (hydrogen atom),360.8
C-O,C[C](C)CCc1ccccc1 + [OH] (hydroxyl radical),398.7
C-H,CC(C)(O)[CH]Cc1ccccc1 + [H] (hydrogen atom),416.5
C-C,[CH2]CC(C)(C)O + [c]1ccccc1 (phenyl radical),426.6
C-H,[CH2]C(C)(O)CCc1ccccc1 + [H] (hydrogen atom),427.0
O-H,CC(C)([O])CCc1ccccc1 + [H] (hydrogen atom),444.5
C-H,CC(C)(O)CCc1c[c]ccc1 + [H] (hydrogen atom),469.9
C-H,CC(C)(O)CCc1[c]cccc1 + [H] (hydrogen atom),470.1
C-H,CC(C)(O)CCc1cc[c]cc1 + [H] (hydrogen atom),471.8